## Computed deprotonation enthalpies (isolated molecules, 298.15 K, machine-learned potential, ±1.7 kJ/mol)

### C=NCCO

ion formed  atom  deprotonation enthalpy (kJ/mol)
C=NCC[O-]   O     1561

### C=NCO

ion formed  atom  deprotonation enthalpy (kJ/mol)
C=NC[O-]    O     1528

### C=NCOC(C)=O

ion formed        atom  deprotonation enthalpy (kJ/mol)
C=NCOC([CH2-])=O  C     1526